Distorted molecules: computed positions (Å) and forces (eV/Å, ±0.009); atoms in the order of the SMILES, hydrogens last

## COc1ccc(CCCC(F)F)cc1

Energy above the relaxed shape: 7.025 eV

atom x y z Fx Fy Fz
C1 4.649 -0.274 0.150 2.885 -0.585 0.638
O2 3.813 0.789 -0.027 -0.603 2.574 -0.567
C3 2.525 0.539 -0.335 -2.328 -1.974 -0.442
C4 1.640 1.703 -0.604 0.969 -0.458 -0.342
C5 0.371 1.554 -1.049 3.134 -8.119 2.098
C6 -0.145 -0.029 -1.062 -11.466 19.870 -4.107
C7 -1.624 0.001 -1.454 3.135 -8.298 10.872
C8 -2.600 0.229 -0.256 7.997 3.339 2.955
C9 -2.428 -0.747 0.927 0.128 6.450 1.146
C10 -3.321 -0.251 2.141 1.554 -2.218 -6.489
F11 -4.584 -0.335 1.804 -2.613 0.530 -0.651
F12 -3.114 -1.087 3.036 0.827 -4.269 5.573
C13 0.549 -0.926 -0.883 13.596 -10.882 4.237
C14 1.978 -0.769 -0.420 -2.468 5.038 -1.321
H15 4.735 -0.870 -0.788 -0.424 -0.209 0.997
H16 4.320 -0.722 1.089 0.117 -1.197 -0.440
H17 5.756 0.049 0.385 -2.242 0.057 -0.591
H18 2.077 2.689 -0.545 0.233 0.079 0.148
H19 -0.288 2.259 -1.215 -3.042 3.507 -0.931
H20 -1.762 -1.043 -1.669 -0.673 -0.698 -0.757
H21 -1.855 0.503 -2.153 -2.639 6.900 -9.339
H22 -3.479 0.312 -0.598 -6.868 -0.062 -2.420
H23 -2.438 1.497 0.112 -0.143 -3.580 -0.599
H24 -1.418 -0.751 1.311 0.474 0.482 -0.004
H25 -2.551 -1.683 0.638 -1.544 -4.311 -1.034
H26 -3.074 0.652 2.480 0.769 4.126 0.927
H27 0.201 -1.873 -0.960 -0.861 -3.088 -0.167
H28 2.524 -1.586 -0.260 2.093 -3.008 0.612

Bond to hydrogen, length, relaxed length, force on H away from its neighbour:
C1–H15 1.115 1.092 -0.760
C1–H16 1.091 1.092 0.078
C1–H17 1.177 1.085 -2.211
C4–H18 1.080 1.080 0.174
C5–H19 0.979 1.083 4.730
C7–H20 1.075 1.092 0.916
C7–H21 0.891 1.091 11.898
C8–H22 0.947 1.090 7.245
C8–H23 1.330 1.094 -3.596
C9–H24 1.081 1.091 0.440
C9–H25 0.987 1.091 4.582
C10–H26 0.996 1.091 4.248
C13–H27 1.012 1.082 3.199
C14–H28 0.996 1.078 3.715

## C[S@](=O)[C@H]1C(=O)NC(=O)[C@@H]1F

Energy above the relaxed shape: 1.429 eV

atom x y z Fx Fy Fz
C1 2.404 0.304 -0.962 -0.025 0.021 0.008
S2 1.540 0.236 0.605 0.037 -0.085 0.058
O3 1.441 -1.185 1.006 0.005 0.062 -0.028
C4 -0.137 0.683 0.022 -0.044 -0.050 -0.089
C5 -0.668 -0.372 -0.936 0.339 0.301 -0.162
O6 -0.318 -0.572 -2.069 -0.117 -0.055 0.128
N7 -1.629 -1.090 -0.256 -0.776 -0.091 1.282
C8 -1.928 -0.616 1.008 -5.026 -3.201 4.283
O9 -2.892 -1.168 1.921 6.073 3.410 -5.829
C10 -1.071 0.635 1.225 -0.510 -0.226 0.374
F11 -1.904 1.733 1.234 0.091 -0.029 -0.036
H12 1.955 -0.393 -1.663 0.012 -0.006 -0.005
H13 3.431 0.030 -0.733 -0.006 -0.004 -0.005
H14 2.365 1.324 -1.342 0.005 -0.003 -0.005
H15 -0.102 1.670 -0.437 -0.020 -0.015 0.022
H16 -2.086 -1.893 -0.659 -0.033 -0.032 0.020
H17 -0.560 0.582 2.186 -0.006 0.002 -0.016

Bond to hydrogen, length, relaxed length, force on H away from its neighbour:
C1–H12 1.086 1.086 0.002
C1–H13 1.087 1.087 -0.006
C1–H14 1.089 1.089 -0.001
C4–H15 1.089 1.089 -0.024
N7–H16 1.008 1.008 0.032
C10–H17 1.090 1.090 -0.017